# Conformers, computed (gas phase, atoms numbered as in the SMILES, hydrogens last, machine-learned potential, ±0.4 kJ/mol)

## N/C=C\OCc1ccc(F)cc1

conformer	shape	ΔE (kJ/mol)
1	H13-N1-C2-C3 -24°; C2-C3-O4-C5 -145°; C3-O4-C5-C6 66°; O4-C5-C6-C7 22°	0.0
2	H13-N1-C2-C3 -19°; C2-C3-O4-C5 -179°; C3-O4-C5-C6 67°; O4-C5-C6-C7 -144°	1.8
3	H13-N1-C2-C3 -17°; C2-C3-O4-C5 136°; C3-O4-C5-C6 -72°; O4-C5-C6-C7 -75°	2.0
4	H13-N1-C2-C3 145°; C2-C3-O4-C5 157°; C3-O4-C5-C6 67°; O4-C5-C6-C7 -134°	2.4
5	H13-N1-C2-C3 146°; C2-C3-O4-C5 151°; C3-O4-C5-C6 178°; O4-C5-C6-C7 -79°	4.0

## N/C=C\OCc1ccc([N+](=O)[O-])cc1

conformer	shape	ΔE (kJ/mol)
1	H15-N1-C2-C3 -153°; C2-C3-O4-C5 -144°; C3-O4-C5-C6 71°; O4-C5-C6-C7 -166°; C8-C9-N10-O11 -180°	0.0
2	H15-N1-C2-C3 148°; C2-C3-O4-C5 151°; C3-O4-C5-C6 71°; O4-C5-C6-C7 29°; C8-C9-N10-O11 179°	4.3
3	H15-N1-C2-C3 -16°; C2-C3-O4-C5 145°; C3-O4-C5-C6 -68°; O4-C5-C6-C7 -51°; C8-C9-N10-O11 -1°	4.5